Proton affinities of C=Cc1ncccc1S(C)(=O)=O (calculated, isolated molecules, 298.15 K, from a machine-learned potential, ±2 kJ/mol):

ion formed	atom	proton affinity (kJ/mol)
C=Cc1[nH+]cccc1S(C)(=O)=O	N	912
C=Cc1ncccc1S(C)(=O)=[OH+]	O	816